**Bond dissociation enthalpies, computed (isolated molecules, 298.15 K, some bonds left out, ±0.5 kcal/mol)**

NC(F)C(=O)OCC=O

bond	radicals formed	bond dissociation enthalpy (kcal/mol)
C-C	[CH2]OC(=O)C(N)F + formyl radical ([CH]=O)	80.9
C-O	NC(F)C([O])=O + [CH2]C=O	82.1
C-H	N[C](F)C(=O)OCC=O + hydrogen atom ([H])	87.7
C-N	amino radical ([NH2]) + O=CCOC(=O)[CH]F	88.8
C-H	NC(F)C(=O)OC[C]=O + hydrogen atom ([H])	89.6
C-H	NC(F)C(=O)O[CH]C=O + hydrogen atom ([H])	89.7
C-C	N[CH]F + O=[C]OCC=O	91.1
C-F	N[CH]C(=O)OCC=O + fluorine atom ([F])	96.7
C-O	NC(F)[C]=O + [O]CC=O	99.9
N-H	[NH]C(F)C(=O)OCC=O + hydrogen atom ([H])	107.1

NC(F)C(=O)OCCO

bond	radicals formed	bond dissociation enthalpy (kcal/mol)
C-H	N[C](F)C(=O)OCCO + hydrogen atom ([H])	87.6
C-C	[CH2]OC(=O)C(N)F + [CH2]O	87.7
C-N	amino radical ([NH2]) + O=C([CH]F)OCCO	88.6
C-C	N[CH]F + O=[C]OCCO	89.9
C-H	NC(F)C(=O)OC[CH]O + hydrogen atom ([H])	91.5
C-O	NC(F)C([O])=O + [CH2]CO	93.0
C-O	[CH2]COC(=O)C(N)F + hydroxyl radical ([OH])	95.5
C-F	N[CH]C(=O)OCCO + fluorine atom ([F])	97.6
C-H	NC(F)C(=O)O[CH]CO + hydrogen atom ([H])	99.6
C-O	NC(F)[C]=O + [O]CCO	100.4
N-H	[NH]C(F)C(=O)OCCO + hydrogen atom ([H])	106.6
O-H	NC(F)C(=O)OCC[O] + hydrogen atom ([H])	106.9

NC(F)C(=O)OCS

bond	radicals formed	bond dissociation enthalpy (kcal/mol)
C-S	[CH2]OC(=O)C(N)F + sulfanyl radical ([SH])	74.7
C-O	NC(F)C([O])=O + [CH2]S	85.6
C-H	N[C](F)C(=O)OCS + hydrogen atom ([H])	87.7
S-H	NC(F)C(=O)OC[S] + hydrogen atom ([H])	87.9
C-N	amino radical ([NH2]) + O=C([CH]F)OCS	88.7
C-C	N[CH]F + O=[C]OCS	90.3
C-F	N[CH]C(=O)OCS + fluorine atom ([F])	96.9
C-H	NC(F)C(=O)O[CH]S + hydrogen atom ([H])	97.2
C-O	NC(F)[C]=O + [O]CS	99.6
N-H	[NH]C(F)C(=O)OCS + hydrogen atom ([H])	108.3

NC(N)C(=O)OCCO

bond	radicals formed	bond dissociation enthalpy (kcal/mol)
C-N	amino radical ([NH2]) + N[CH]C(=O)OCCO	68.6
C-H	N[C](N)C(=O)OCCO + hydrogen atom ([H])	73.2
C-C	N[CH]N + O=[C]OCCO	84.7
C-C	[CH2]OC(=O)C(N)N + [CH2]O	86.9
C-H	NC(N)C(=O)OC[CH]O + hydrogen atom ([H])	91.2
C-O	[CH2]COC(=O)C(N)N + hydroxyl radical ([OH])	95.2
C-O	NC(N)[C]=O + [O]CCO	98.5
C-H	NC(N)C(=O)O[CH]CO + hydrogen atom ([H])	100.1
N-H	[NH]C(N)C(=O)OCCO + hydrogen atom ([H])	101.6
O-H	NC(N)C(=O)OCC[O] + hydrogen atom ([H])	105.8

NC(N)C(=O)OCF

bond	radicals formed	bond dissociation enthalpy (kcal/mol)
C-N	amino radical ([NH2]) + N[CH]C(=O)OCF	68.3
C-H	N[C](N)C(=O)OCF + hydrogen atom ([H])	73.9
C-C	N[CH]N + O=[C]OCF	85.4
C-O	NC(N)[C]=O + [O]CF	93.8
C-H	NC(N)C(=O)O[CH]F + hydrogen atom ([H])	102.1
N-H	[NH]C(N)C(=O)OCF + hydrogen atom ([H])	103.2
C-F	[CH2]OC(=O)C(N)N + fluorine atom ([F])	115.2

NC(O)C(=O)OCBr

bond	radicals formed	bond dissociation enthalpy (kcal/mol)
C-Br	[CH2]OC(=O)C(N)O + bromine atom ([Br])	67.8
C-N	amino radical ([NH2]) + O=C([CH]O)OCBr	74.8
C-O	N[CH]C(=O)OCBr + hydroxyl radical ([OH])	78.2
C-H	N[C](O)C(=O)OCBr + hydrogen atom ([H])	78.7
C-C	N[CH]O + O=[C]OCBr	88.7
C-O	NC(O)[C]=O + [O]CBr	97.3
C-H	NC(O)C(=O)O[CH]Br + hydrogen atom ([H])	99.9
N-H	[NH]C(O)C(=O)OCBr + hydrogen atom ([H])	103.0
O-H	NC([O])C(=O)OCBr + hydrogen atom ([H])	109.2